## Computed geometry (gas phase, Å, at the energy minimum)

38
C11H22BrN3S
H -3.2059 0.0203 2.4694
H -1.3272 -1.1899 -0.4912
N -1.1734 0.0764 2.0423
C 0.1208 2.7065 -2.3227
H 0.1889 -0.2804 3.5892
H -0.6812 3.7021 -0.7441
Br 2.0001 -4.5989 -1.8526
H -1.6237 0.9910 -1.2085
H 2.8291 -4.1524 0.4514
C 0.0369 1.2063 0.1686
H -0.7227 -1.7258 3.1030
H -1.9603 2.0074 0.1945
N 0.8726 -0.1641 -1.6750
S 2.3284 -1.9443 -0.1815
H -2.8371 0.1686 0.7547
H 0.5074 -2.1940 -1.6860
H -1.5122 -0.4427 4.0309
C -1.2037 1.7498 -0.5448
N -0.9441 2.9368 -1.3545
C -2.5295 -0.3076 1.6809
C -0.1730 -0.0792 0.9773
C 1.4166 2.2146 -1.6851
H -0.4515 -2.2010 0.6517
C -0.7811 -0.6353 3.2466
C 0.7253 -1.4035 -0.9679
H 2.1015 0.7894 -0.2369
C 1.1875 0.9820 -0.8207
C 2.0249 -3.6901 -0.1090
C -0.3905 -1.2851 0.0600
H 0.7777 -0.2532 1.4901
H -0.2402 1.9675 -3.0398
H 0.2985 3.6324 -2.8695
H -2.6523 -1.3943 1.5650
H 1.5697 -0.2589 -2.4029
H 1.0667 -3.9244 0.3429
H 0.3620 1.9736 0.8797
H 1.8301 3.0045 -1.0527
H 2.1649 1.9958 -2.4527

Structure: CN(C)[C@H]1C[C@H](SCBr)N[C@H]2CCNC[C@@H]12

38
C11H22BrN3S
H 2.2007 1.3125 -1.1372
H 3.5377 -2.1431 -1.3833
H -4.1287 -0.5660 2.3280
H -1.6787 -0.2572 -1.2721
C 2.2480 -2.7176 0.7181
H 2.4997 -0.8898 -2.0438
C 0.6090 -1.1394 -0.1112
C -1.3583 -0.4121 1.2889
C -1.3137 1.8106 -1.7340
H -1.5376 1.5142 -2.7597
H -2.0174 -1.1827 0.8744
H 0.5522 2.5285 -2.5811
C 1.3288 1.2815 -0.4704
H 1.2621 3.3108 -0.3048
N 0.6094 2.5560 -0.4606
N -1.5441 0.7874 0.4950
C 2.5087 -1.7947 -1.4424
H 1.7074 1.0851 0.5310
C 0.0721 -0.9504 1.3096
H -2.1916 2.3209 -1.3389
H 0.6059 -0.0825 -1.9790
H 0.7163 -0.2570 1.8569
H -0.4137 3.7817 -1.8039
C -0.0991 2.7432 -1.7206
H 3.2903 -3.0142 0.6223
H 1.6197 -3.5672 0.4056
H -1.0029 1.5507 0.8936
Br -4.4043 0.8263 4.3546
N 2.0204 -1.5330 -0.0966
S -1.8533 -0.1195 3.0068
H 2.0577 -2.5126 1.7672
C -1.0761 0.5657 -0.8742
C -3.5741 0.2935 2.6908
H 1.9140 -2.5641 -1.9604
H 0.0089 -1.9378 -0.5907
H -3.6470 1.1273 2.0036
H 0.0742 -1.8965 1.8486
C 0.3976 0.1414 -0.9300

Structure: CN(C)[C@H]1C[C@@H](SCBr)N[C@H]2CCNC[C@@H]12